## Effects of one substituent, computed (gas phase, 298.15 K, from a machine-learned potential, ±0.6 kcal/mol)

### Bond dissociation enthalpy

substituent: molecule | product | bond dissociation enthalpy (kcal/mol)
ethynyl: C#CCC(=O)OC(C=C)c1ccc(Cl)cc1 | [CH]=CC(OC(=O)CC#C)c1ccc(Cl)cc1 + [H] | 112.1
H: C=CC(OC(C)=O)c1ccc(Cl)cc1 | [CH]=CC(OC(C)=O)c1ccc(Cl)cc1 + [H] | 112.2
methyl: C=CC(OC(=O)CC)c1ccc(Cl)cc1 | [CH]=CC(OC(=O)CC)c1ccc(Cl)cc1 + [H] | 112.0
2-hydroxyethyl: C=CC(OC(=O)CCCO)c1ccc(Cl)cc1 | [CH]=CC(OC(=O)CCCO)c1ccc(Cl)cc1 + [H] | 112.2
trifluoromethyl: C=CC(OC(=O)CC(F)(F)F)c1ccc(Cl)cc1 | [CH]=CC(OC(=O)CC(F)(F)F)c1ccc(Cl)cc1 + [H] | 111.8
acetyl: C=CC(OC(=O)CC(C)=O)c1ccc(Cl)cc1 | [CH]=CC(OC(=O)CC(C)=O)c1ccc(Cl)cc1 + [H] | 112.1
tert-butyl: C=CC(OC(=O)CC(C)(C)C)c1ccc(Cl)cc1 | [CH]=CC(OC(=O)CC(C)(C)C)c1ccc(Cl)cc1 + [H] | 112.0
bromo: C=CC(OC(=O)CBr)c1ccc(Cl)cc1 | [CH]=CC(OC(=O)CBr)c1ccc(Cl)cc1 + [H] | 112.1

### Deprotonation enthalpy

substituent: molecule | product | deprotonation enthalpy (kcal/mol)
methylsulfinyl: CS(=O)C[N+](=O)[O-] | CS(=O)[CH-][N+](=O)[O-] | 335.4
2-furyl: O=[N+]([O-])Cc1ccco1 | O=[N+]([O-])[CH-]c1ccco1 | 339.8
carboxymethyl: O=C(O)CC[N+](=O)[O-] | O=C(O)C[CH-][N+](=O)[O-] | 334.0
cyclopropyl: O=[N+]([O-])CC1CC1 | O=[N+]([O-])[CH-]C1CC1 | 355.9
bromo: O=[N+]([O-])CBr | O=[N+]([O-])[CH-]Br | 345.5
isopropenyl: C=C(C)C[N+](=O)[O-] | C=C(C)[CH-][N+](=O)[O-] | 345.8
hydroxymethyl: O=[N+]([O-])CCO | O=[N+]([O-])[CH-]CO | 347.4
difluoromethyl: O=[N+]([O-])CC(F)F | O=[N+]([O-])[CH-]C(F)F | 340.4

### Hydrolysis of the C(=O)-O bond with O

substituent: molecule | product | reaction enthalpy (kcal/mol)
methylthio: CSc1cccc(C(=O)OCS)c1 | CSc1cccc(C(=O)O)c1 + OCS | 3.1
phenyl: O=C(OCS)c1cccc(-c2ccccc2)c1 | O=C(O)c1cccc(-c2ccccc2)c1 + OCS | 3.3
carboxy: O=C(O)c1cccc(C(=O)OCS)c1 | O=C(O)c1cccc(C(=O)O)c1 + OCS | 3.3
chloro: O=C(OCS)c1cccc(Cl)c1 | O=C(O)c1cccc(Cl)c1 + OCS | 3.3
hydroxymethyl: O=C(OCS)c1cccc(CO)c1 | O=C(O)c1cccc(CO)c1 + OCS | 3.3
hydroxy: O=C(OCS)c1cccc(O)c1 | O=C(O)c1cccc(O)c1 + OCS | 3.3
trifluoromethyl: O=C(OCS)c1cccc(C(F)(F)F)c1 | O=C(O)c1cccc(C(F)(F)F)c1 + OCS | 3.3
acetyl: CC(=O)c1cccc(C(=O)OCS)c1 | CC(=O)c1cccc(C(=O)O)c1 + OCS | 3.3